## Calculated proton affinities of FC(F)(F)c1c[nH]c2cc(S)ccc12 (isolated molecules, 298.15 K, machine-learned potential, ±0.03 eV)

ion formed: atom, proton affinity (eV)
FC(F)(F)c1c[nH]c2cc([SH2+])ccc12: S, 8.284